## Bonds broken and formed (calculated, isolated molecules, 298.15 K, bond dissociation enthalpies in kJ/mol, from a machine-learned potential, ±2 kJ/mol)

CC(C)c1ccc(Cl)nn1 + Cl -> ClCl + CC(C)c1cccnn1; broken Cl-C in CC(C)c1ccc(Cl)nn1 388.8, Cl-H in Cl 431.1; formed Cl-Cl in ClCl 242.0, C-H in CC(C)c1cccnn1 455.6; ΔH 819.9 - 697.6 = 122.3 kJ/mol

CC(C)c1cccnn1 + C -> Cc1ccc(C(C)C)nn1 + [H][H]; broken C-H in CC(C)c1cccnn1 455.6, C-H in C 438.0; formed C-C in Cc1ccc(C(C)C)nn1 425.1, H-H in [H][H] 435.4; ΔH 893.6 - 860.5 = 33.1 kJ/mol

CCc1ccc(-c2ccccc2)nn1 + ClCl -> Cl + CCc1cc(Cl)c(-c2ccccc2)nn1; broken H-C in CCc1ccc(-c2ccccc2)nn1 458.5, Cl-Cl in ClCl 242.0; formed H-Cl in Cl 431.1, C-Cl in CCc1cc(Cl)c(-c2ccccc2)nn1 379.9; ΔH 700.5 - 811.0 = -110.5 kJ/mol

CCc1ccc(Br)nn1 + ClCl -> ClCCc1ccc(Br)nn1 + Cl; broken C-H in CCc1ccc(Br)nn1 425.8, Cl-Cl in ClCl 242.0; formed C-Cl in ClCCc1ccc(Br)nn1 357.3, H-Cl in Cl 431.1; ΔH 667.8 - 788.4 = -120.6 kJ/mol